## Bond lengths and angles, computed (gas phase, atoms numbered as in the SMILES, hydrogens last)

### N#C[C@@H]1Cc2nnoc2[C@H]1S(N)(=O)=O

bond,length (Å)
N1#C2,1.156
C2-C3,1.463
C3-C4,1.569
C4-C5,1.488
C5:N6,1.370
N6:N7,1.242
N7:O8,1.526
O8:C9,1.311
C9-C10,1.484
C10-S11,1.796
S11-N12,1.626
S11=O13,1.427
S11=O14,1.425
C10-C3,1.572
C9:C5,1.346
C3-H15,1.089
C4-H16,1.087
C4-H17,1.088
C10-H18,1.088
N12-H19,1.008
N12-H20,1.009

angle,value (degrees)
N1-C2-C3,178.6
C2-C3-C4,110.3
C2-C3-C10,108.5
C4-C3-C10,107.9
C3-C4-C5,100.2
C4-C5-N6,138.8
C4-C5-C9,114.1
N6-C5-C9,106.9
C5-N6-N7,111.2
N6-N7-O8,107.6
N7-O8-C9,102.3
O8-C9-C10,134.4
O8-C9-C5,112.1
C10-C9-C5,113.3

### N#C[C@@H]1N[C@@H](/C=C/c2ccccc2)CCS1

bond,length (Å)
N1#C2,1.158
C2-C3,1.480
C3-N4,1.450
N4-C5,1.470
C5-C6,1.495
C6=C7,1.338
C7-C8,1.468
C8:C9,1.400
C9:C10,1.387
C10:C11,1.393
C11:C12,1.389
C12:C13,1.390
C5-C14,1.528
C14-C15,1.522
C15-S16,1.808
S16-C3,1.811
C13:C8,1.397
C3-H17,1.089
N4-H18,1.014
C5-H19,1.100
C6-H20,1.085
C7-H21,1.086
C9-H22,1.081
C10-H23,1.081
C11-H24,1.081
C12-H25,1.081
C13-H26,1.082
C14-H27,1.091
C14-H28,1.092
C15-H29,1.091
C15-H30,1.089

angle,value (degrees)
N1-C2-C3,175.8
C2-C3-N4,112.6
C2-C3-S16,109.5
N4-C3-S16,111.6
C3-N4-C5,114.4
N4-C5-C6,107.9
N4-C5-C14,109.8
C6-C5-C14,111.1
C5-C6-C7,123.0
C6-C7-C8,126.9
C7-C8-C9,123.0
C7-C8-C13,118.7
C9-C8-C13,118.4
C8-C9-C10,120.7

### N#C[C@@H]1N[C@@H](/C=C\c2ccccc2)CCS1

bond,length (Å)
N1#C2,1.158
C2-C3,1.482
C3-N4,1.447
N4-C5,1.468
C5-C6,1.507
C6=C7,1.341
C7-C8,1.474
C8:C9,1.400
C9:C10,1.389
C10:C11,1.391
C11:C12,1.391
C12:C13,1.390
C5-C14,1.524
C14-C15,1.521
C15-S16,1.809
S16-C3,1.812
C13:C8,1.399
C3-H17,1.089
N4-H18,1.014
C5-H19,1.100
C6-H20,1.084
C7-H21,1.084
C9-H22,1.082
C10-H23,1.081
C11-H24,1.081
C12-H25,1.081
C13-H26,1.080
C14-H27,1.093
C14-H28,1.091
C15-H29,1.092
C15-H30,1.089

angle,value (degrees)
N1-C2-C3,175.5
C2-C3-N4,112.6
C2-C3-S16,109.8
N4-C3-S16,111.5
C3-N4-C5,113.8
N4-C5-C6,109.4
N4-C5-C14,109.3
C6-C5-C14,111.0
C5-C6-C7,127.5
C6-C7-C8,128.6
C7-C8-C9,118.4
C7-C8-C13,123.3
C9-C8-C13,118.3
C8-C9-C10,121.0

### N#C[C@@H]1N[C@H](/C=C/c2ccccc2)CCS1

bond,length (Å)
N1#C2,1.156
C2-C3,1.465
C3-N4,1.440
N4-C5,1.460
C5-C6,1.500
C6=C7,1.337
C7-C8,1.469
C8:C9,1.397
C9:C10,1.390
C10:C11,1.389
C11:C12,1.392
C12:C13,1.387
C5-C14,1.533
C14-C15,1.521
C15-S16,1.810
S16-C3,1.838
C13:C8,1.399
C3-H17,1.092
N4-H18,1.015
C5-H19,1.098
C6-H20,1.085
C7-H21,1.084
C9-H22,1.082
C10-H23,1.081
C11-H24,1.081
C12-H25,1.081
C13-H26,1.081
C14-H27,1.092
C14-H28,1.093
C15-H29,1.092
C15-H30,1.088

angle,value (degrees)
N1-C2-C3,178.8
C2-C3-N4,110.2
C2-C3-S16,107.0
N4-C3-S16,115.4
C3-N4-C5,113.0
N4-C5-C6,110.7
N4-C5-C14,113.7
C6-C5-C14,110.4
C5-C6-C7,125.2
C6-C7-C8,125.4
C7-C8-C9,118.9
C7-C8-C13,122.7
C9-C8-C13,118.4
C8-C9-C10,121.0

### N#C[C@@H]1N[C@H](/C=C\c2ccccc2)CCS1

bond,length (Å)
N1#C2,1.156
C2-C3,1.464
C3-N4,1.442
N4-C5,1.471
C5-C6,1.500
C6=C7,1.340
C7-C8,1.471
C8:C9,1.399
C9:C10,1.389
C10:C11,1.391
C11:C12,1.391
C12:C13,1.390
C5-C14,1.531
C14-C15,1.521
C15-S16,1.810
S16-C3,1.836
C13:C8,1.399
C3-H17,1.093
N4-H18,1.014
C5-H19,1.095
C6-H20,1.086
C7-H21,1.085
C9-H22,1.082
C10-H23,1.081
C11-H24,1.081
C12-H25,1.081
C13-H26,1.082
C14-H27,1.093
C14-H28,1.093
C15-H29,1.088
C15-H30,1.092

angle,value (degrees)
N1-C2-C3,178.7
C2-C3-N4,110.2
C2-C3-S16,107.3
N4-C3-S16,115.7
C3-N4-C5,113.1
N4-C5-C6,109.7
N4-C5-C14,113.8
C6-C5-C14,109.9
C5-C6-C7,126.5
C6-C7-C8,127.4
C7-C8-C9,119.0
C7-C8-C13,122.3
C9-C8-C13,118.7
C8-C9-C10,120.8

### N#C[C@@H]1N[C@@H](Cl)CCN1C(=O)Nc1csc(CO)n1

bond,length (Å)
N1#C2,1.157
C2-C3,1.497
C3-N4,1.449
N4-C5,1.449
C5-Cl6,1.777
C5-C7,1.513
C7-C8,1.526
C8-N9,1.457
N9-C10,1.388
C10=O11,1.218
C10-N12,1.366
N12-C13,1.393
C13:C14,1.362
C14:S15,1.718
S15:C16,1.713
C16-C17,1.502
C17-O18,1.405
C16:N19,1.303
N9-C3,1.446
N19:C13,1.373
C3-H20,1.085
N4-H21,1.012
C5-H22,1.095
C7-H23,1.088
C7-H24,1.089
C8-H25,1.087
C8-H26,1.096
N12-H27,1.002
C14-H28,1.073
C17-H29,1.095
C17-H30,1.090
O18-H31,0.964

angle,value (degrees)
N1-C2-C3,176.4
C2-C3-N4,112.1
C2-C3-N9,109.4
N4-C3-N9,109.7
C3-N4-C5,111.8
N4-C5-Cl6,108.3
N4-C5-C7,108.3
Cl6-C5-C7,110.7
C5-C7-C8,110.4
C7-C8-N9,109.7
C8-N9-C10,124.7
C8-N9-C3,114.5
C10-N9-C3,114.5
N9-C10-O11,121.7